Isomers of C8H11F, computed (isolated molecules, 298.15 K, ±0.008 eV)

isomer,ΔH relative to the lowest isomer listed (eV)
C#CC[C@H]1CC[C@H](F)C1,0.000
C#CC[C@H]1CC[C@@H](F)C1,0.014